# Enthalpies of homolysis (computed, gas phase, 298.15 K, ±0.02 eV)

## N#CCOc1cccc([N+](=O)[O-])c1

bond: radicals formed; enthalpy of homolysis (eV)
C-H: N#CCOc1cc[c]c([N+](=O)[O-])c1 + [H]; 5.056
C-H: N#CCOc1[c]c([N+](=O)[O-])ccc1 + [H]; 5.012
C-H: N#CCOc1c[c]cc([N+](=O)[O-])c1 + [H]; 4.934
C-H: N#CCOc1[c]ccc([N+](=O)[O-])c1 + [H]; 4.918
C-C: [C]#N + [CH2]Oc1cccc([N+](=O)[O-])c1; 4.885
C-O: N#CC[O] + O=[N+]([O-])c1c[c]ccc1; 4.438
C-H: N#C[CH]Oc1cccc([N+](=O)[O-])c1 + [H]; 3.883
C-N: N#CCOc1c[c]ccc1 + O=[N+][O-]; 3.158
C-O: [CH2]C#N + [O]c1cccc([N+](=O)[O-])c1; 2.454

## N#Cc1cccc(OCC(=O)O)c1

C-C: [C]#N + O=C(O)COc1c[c]ccc1; 5.797
C-H: N#Cc1[c]ccc(OCC(=O)O)c1 + [H]; 5.011
C-H: N#Cc1[c]c(OCC(=O)O)ccc1 + [H]; 4.949
C-H: N#Cc1c[c]cc(OCC(=O)O)c1 + [H]; 4.923
C-H: N#Cc1cc[c]c(OCC(=O)O)c1 + [H]; 4.899
O-H: N#Cc1cccc(OCC([O])=O)c1 + [H]; 4.840
C-O: N#Cc1cccc(OC[C]=O)c1 + [OH]; 4.725
C-O: N#Cc1c[c]ccc1 + [O]CC(=O)O; 4.432
C-H: N#Cc1cccc(O[CH]C(=O)O)c1 + [H]; 3.911
C-C: [CH2]Oc1cccc(C#N)c1 + O=[C]O; 3.790
C-O: N#Cc1cccc([O])c1 + [CH2]C(=O)O; 2.685

## N#Cc1cccc(OCC(F)(F)F)c1

C-C: [C]#N + FC(F)(F)COc1c[c]ccc1; 5.770
C-F: N#Cc1cccc(OC[C](F)F)c1 + [F]; 5.506
C-H: N#Cc1[c]ccc(OCC(F)(F)F)c1 + [H]; 5.015
C-H: N#Cc1[c]c(OCC(F)(F)F)ccc1 + [H]; 4.970
C-H: N#Cc1c[c]cc(OCC(F)(F)F)c1 + [H]; 4.930
C-H: N#Cc1cc[c]c(OCC(F)(F)F)c1 + [H]; 4.919
C-O: N#Cc1c[c]ccc1 + [O]CC(F)(F)F; 4.410
C-H: N#Cc1cccc(O[CH]C(F)(F)F)c1 + [H]; 4.254
C-C: [CH2]Oc1cccc(C#N)c1 + F[C](F)F; 4.103
C-O: N#Cc1cccc([O])c1 + [CH2]C(F)(F)F; 2.928

## N#Cc1cccc(OCC2CC2)c1

C-C: [C]#N + [c]1cccc(OCC2CC2)c1; 5.804
C-H: N#Cc1[c]ccc(OCC2CC2)c1 + [H]; 5.007
C-H: N#Cc1[c]c(OCC2CC2)ccc1 + [H]; 4.960
C-H: N#Cc1c[c]cc(OCC2CC2)c1 + [H]; 4.913
C-H: N#Cc1cc[c]c(OCC2CC2)c1 + [H]; 4.909
C-H: N#Cc1cccc(OCC2[CH]C2)c1 + [H]; 4.748
C-H: N#Cc1cccc(OC[C]2CC2)c1 + [H]; 4.682
C-O: N#Cc1c[c]ccc1 + [O]CC1CC1; 4.447
C-C: [CH2]Oc1cccc(C#N)c1 + [CH]1CC1; 4.251
C-H: N#Cc1cccc(O[CH]C2CC2)c1 + [H]; 4.131
C-O: N#Cc1cccc([O])c1 + [CH2]C1CC1; 2.934

## N#Cc1cccc(OCCc2ccccc2)c1

C-C: [C]#N + [c]1cccc(OCCc2ccccc2)c1; 5.798
C-H: N#Cc1[c]ccc(OCCc2ccccc2)c1 + [H]; 5.007
C-H: N#Cc1[c]c(OCCc2ccccc2)ccc1 + [H]; 4.969
C-H: N#Cc1c[c]cc(OCCc2ccccc2)c1 + [H]; 4.914
C-H: N#Cc1cc[c]c(OCCc2ccccc2)c1 + [H]; 4.913
C-H: N#Cc1cccc(OCCc2cc[c]cc2)c1 + [H]; 4.901
C-H: N#Cc1cccc(OCCc2c[c]ccc2)c1 + [H]; 4.888
C-H: N#Cc1cccc(OCCc2[c]cccc2)c1 + [H]; 4.884
C-C: [CH2]COc1cccc(C#N)c1 + [c]1ccccc1; 4.509
C-O: N#Cc1c[c]ccc1 + [O]CCc1ccccc1; 4.469
C-H: N#Cc1cccc(O[CH]Cc2ccccc2)c1 + [H]; 4.214
C-H: N#Cc1cccc(OC[CH]c2ccccc2)c1 + [H]; 3.898
C-C: [CH2]Oc1cccc(C#N)c1 + [CH2]c1ccccc1; 3.345
C-O: N#Cc1cccc([O])c1 + [CH2]Cc1ccccc1; 3.082

## N#Cc1cccc(OCN)c1

C-C: [C]#N + NCOc1c[c]ccc1; 5.796
C-H: N#Cc1[c]ccc(OCN)c1 + [H]; 5.008
C-H: N#Cc1[c]c(OCN)ccc1 + [H]; 4.927
C-H: N#Cc1c[c]cc(OCN)c1 + [H]; 4.912
C-H: N#Cc1cc[c]c(OCN)c1 + [H]; 4.874
N-H: N#Cc1cccc(OC[NH])c1 + [H]; 4.498
C-O: N#Cc1c[c]ccc1 + NC[O]; 4.430
C-H: N#Cc1cccc(O[CH]N)c1 + [H]; 4.141
C-N: [CH2]Oc1cccc(C#N)c1 + [NH2]; 3.898
C-O: N#Cc1cccc([O])c1 + [CH2]N; 2.949

## N#Cc1cccc(OCO)c1

C-C: [C]#N + OCOc1c[c]ccc1; 5.790
C-H: N#Cc1[c]ccc(OCO)c1 + [H]; 5.003
C-H: N#Cc1[c]c(OCO)ccc1 + [H]; 4.987
C-H: N#Cc1cc[c]c(OCO)c1 + [H]; 4.933
C-H: N#Cc1c[c]cc(OCO)c1 + [H]; 4.912
O-H: N#Cc1cccc(OC[O])c1 + [H]; 4.607
C-O: N#Cc1c[c]ccc1 + [O]CO; 4.363
C-O: [CH2]Oc1cccc(C#N)c1 + [OH]; 4.276
C-H: N#Cc1cccc(O[CH]O)c1 + [H]; 4.219
C-O: N#Cc1cccc([O])c1 + [CH2]O; 3.141

## N#Cc1cccc(OCS)c1

C-C: [C]#N + SCOc1c[c]ccc1; 5.788
C-H: N#Cc1[c]ccc(OCS)c1 + [H]; 5.007
C-H: N#Cc1[c]c(OCS)ccc1 + [H]; 4.934
C-H: N#Cc1c[c]cc(OCS)c1 + [H]; 4.919
C-H: N#Cc1cc[c]c(OCS)c1 + [H]; 4.878
C-O: N#Cc1c[c]ccc1 + [O]CS; 4.376
C-H: N#Cc1cccc(O[CH]S)c1 + [H]; 4.094
S-H: N#Cc1cccc(OC[S])c1 + [H]; 3.782
C-S: [CH2]Oc1cccc(C#N)c1 + [SH]; 3.142
C-O: N#Cc1cccc([O])c1 + [CH2]S; 2.714